Heats of reaction, computed (gas phase, 298.15 K, from a machine-learned potential, ±0.02 eV)

reaction: type; heat of reaction (eV)
CC(N)OS(C)(=O)=O + methane, C → ethane, CC + CS(=O)(=O)OCN: exchange of groups with methane; 0.395
CC(N)OS(C)(=O)=O + chlorine, ClCl → CC(N)OS(=O)(=O)CCl + hydrogen chloride, Cl: chlorination of a saturated carbon; -0.980
CC(N)OS(C)(=O)=O + water, O → CC(N)O + CS(=O)(=O)O: hydrolysis of the sulfonate or sulfate; 0.276
CC(N)OS(C)(=O)=O + chlorine, ClCl → CC(N)(Cl)OS(C)(=O)=O + hydrogen chloride, Cl: chlorination of a saturated carbon; -1.223
CC(N)OS(C)(=O)=O + ammonia, N → CC(N)N + CS(=O)(=O)O: exchange of methylsulfonyloxy for amino; 0.281